Reaction enthalpies from bond strengths (computed, gas phase, 298.15 K, bond dissociation enthalpies in kJ/mol, from a machine-learned potential, ±2 kJ/mol)

CC(C)(C[N+](=O)[O-])C(N)=O + N (ammonia) -> NN (hydrazine) + CC(C)(C=O)C[N+](=O)[O-]
Broken: N-C in CC(C)(C[N+](=O)[O-])C(N)=O 415.9, N-H in N (ammonia) 448.6
Formed: N-N in NN (hydrazine) 273.5, C-H in CC(C)(C=O)C[N+](=O)[O-] 377.3
ΔH = 864.5 - 650.8 = 213.7 kJ/mol